A distorted molecule: calculated positions (Å) and forces (kcal/mol/Å, ±0.2); atoms in the order of the SMILES, hydrogens last

ClCOCOC[C@@H]1CO1:

Energy above the relaxed shape: 25.4 kcal/mol

{"atoms": ["Cl", "C", "O", "C", "O", "C", "C", "C", "O", "H", "H", "H", "H", "H", "H", "H", "H", "H"],
 "positions": [[-2.516, 2.511, -0.018], [-2.066, 0.735, -0.379], [-1.982, -0.02, 0.757], [-0.836, 0.35, 1.59], [0.402, 0.25, 0.969], [0.644, -1.103, 0.557], [1.429, -1.012, -0.702], [2.016, 0.214, -1.256], [0.78, -0.38, -1.789], [-1.15, 0.87, -0.939], [-2.844, 0.499, -1.023], [-0.991, 1.326, 1.908], [-0.948, -0.339, 2.396], [-0.094, -1.653, 0.447], [1.299, -1.493, 1.377], [1.898, -2.002, -0.915], [1.836, 1.137, -0.769], [2.928, 0.232, -1.884]],
 "forces": [[2.2, -6.2, 3.8], [25.4, 44.0, 15.1], [18.9, 5.4, -4.8], [-14.3, -33.5, -24.8], [-39.0, -6.1, -2.6], [201.1, 133.5, 51.8], [16.4, -30.5, -9.3], [-1.0, -14.2, -10.9], [19.2, 5.2, -5.3], [7.1, -8.2, 4.1], [-32.3, -27.3, -15.5], [0.1, 42.8, 10.8], [2.5, -12.3, 15.6], [-168.8, -107.8, -22.4], [-8.6, -6.1, -17.1], [-4.5, 19.9, -6.0], [-4.8, 13.4, 12.5], [-19.7, -12.0, 4.7]]}

Bond to hydrogen, length, relaxed length, force on H away from its neighbour:
C2–H10 1.082 1.086 2.9
C2–H11 1.037 1.082 40.1
C4–H12 1.038 1.089 43.5
C4–H13 1.066 1.090 19.5
C6–H14 0.927 1.091 201.0
C6–H15 1.120 1.093 -15.4
C7–H16 1.116 1.084 -18.4
C8–H17 1.059 1.080 18.2
C8–H18 1.107 1.081 -19.1